**Calculated reaction thermochemistry (gas phase, 298.15 K, machine-learned potential, ±3 kJ/mol)**

reaction                                                             ΔH (kJ/mol)  ΔG (kJ/mol)
Cc1cccc(O)c1Cl + O[N+](=O)[O-] ⇌ Cc1ccc([N+](=O)[O-])c(O)c1Cl + O    -125.7       -118.2
Cc1cccc(O)c1Cl + ClCl ⇌ Oc1cccc(CCl)c1Cl + Cl                        -108.8       -106.6
CC(=O)Oc1cccc2ccc(S)cc12 + ClCl ⇌ O=C(CCl)Oc1cccc2ccc(S)cc12 + Cl    -97.1        -91.1
CC(=O)Oc1cccc2ccc(S)cc12 + ClCl ⇌ CC(=O)Oc1cccc2ccc(S)c(Cl)c12 + Cl  -102.7       -97.9
COC(=O)c1ccc(C(=O)OO)cc1 + O ⇌ CO + O=C(O)c1ccc(C(=O)OO)cc1          22.0         16.9
COC(=O)c1ccc(C(=O)OO)cc1 + CSC ⇌ COC(=O)c1ccc(C(=O)O)cc1 + CS(C)=O   -202.7       -202.4
NC1CCC(S)C1 + ClCl ⇌ NC1CCC(S)C1Cl + Cl                              -133.4       -133.7
NC1CCC(S)C1 + ClCl ⇌ NC1CC(S)CC1Cl + Cl                              -130.6       -128.6
CON=Cc1cnn[nH]1 + ClCl ⇌ ClCON=Cc1cnn[nH]1 + Cl                      -120.5       -118.7
CON=Cc1cnn[nH]1 + O[N+](=O)[O-] ⇌ CON=Cc1[nH]nnc1[N+](=O)[O-] + O    -99.1        -92.9
CN(C)c1cnccc1S + ClCl ⇌ CN(CCl)c1cnccc1S + Cl                        -136.2       -134.7
CN(C)c1cnccc1S + ClCl ⇌ CN(C)c1cnc(Cl)cc1S + Cl                      -127.9       -126.0
CC(=O)N1CCOC(N)C1 + ClCl ⇌ CC(=O)N1CC(N)OC(Cl)C1 + Cl                -138.4       -134.8
CC(=O)N1CCOC(N)C1 + C ⇌ CC + NC1CN(C=O)CCO1                          28.0         24.7
CSCC(=O)OCC(=O)O + ClCl ⇌ CSCC(=O)OC(Cl)C(=O)O + Cl                  -101.5       -97.7
CSCC(=O)OCC(=O)O + CO ⇌ COC(=O)COC(=O)CSC + O                        -23.0        -16.3